Heats of reaction (computed, gas phase, 298.15 K, from a machine-learned potential, ±0.6 kcal/mol)

| reaction | ΔH (kcal/mol) | Gibbs energy of reaction (kcal/mol) |
| --- | --- | --- |
| C#CCCCCC(Cl)C#C + Cl (hydrogen chloride) → C#CCCCCCC#C + ClCl (chlorine) | 27.1 | 26.8 |
| C#CCCCC(Cl)CC#C + Cl (hydrogen chloride) → C#CCCCCCC#C + ClCl (chlorine) | 31.4 | 30.6 |
| C#CCCCCC + O=C=O (carbon dioxide) → C#CCCCCCC(=O)O | 6.4 | 17.1 |
| C#CCCCCCC(=O)NC + O (water) → C#CCCCCCC(=O)O + CN (methylamine) | 6.0 | 5.4 |
| C#CCCC(Cl)CCC(=O)OC + Cl (hydrogen chloride) → C#CCCCCCC(=O)OC + ClCl (chlorine) | 31.5 | 30.6 |
| C#CC (propyne) + CCCCCC(=O)OC → C#CCCCCCC(=O)OC + C (methane) | -2.7 | -0.7 |
| C#CCCC(Cl)CCC(C)(C)C + Cl (hydrogen chloride) → C#CCCCCCC(C)(C)C + ClCl (chlorine) | 32.6 | 31.5 |
| C#CCCCCCC + CC(C)C (isobutane) → C#CCCCCCC(C)(C)C + C (methane) | -4.6 | -2.5 |
| C=CCCCCCC(C)C → C#CCCCCCC(C)C + [H][H] (hydrogen) | 39.7 | 31.1 |
| C#CCCCCCCC + CC (ethane) → C#CCCCCCC(C)C + C (methane) | -4.5 | -3.4 |
| C#CCCCCCC + C=O (formaldehyde) → C#CCCCCCC=O + C (methane) | -11.3 | -10.3 |
| C#CCCCCCC(=O)O + O (water) → C#CCCCCCC=O + OO (hydrogen peroxide) | 88.7 | 87.3 |
| C#CC(Cl)CCCCCC + Cl (hydrogen chloride) → C#CCCCCCCC + ClCl (chlorine) | 27.6 | 27.1 |
| C#CCCCCCC(C)Cl + Cl (hydrogen chloride) → C#CCCCCCCC + ClCl (chlorine) | 32.7 | 31.5 |
| C#CCCCCCCc1ccc([N+](=O)[O-])cc1 + O (water) → C#CCCCCCCc1ccccc1 + O[N+](=O)[O-] (nitric acid) | 30.5 | 29.3 |
| C#CCCC + CCCCc1ccccc1 → C#CCCCCCCc1ccccc1 + C (methane) | -3.2 | 0.5 |